Enthalpies of homolysis (computed, isolated molecules, 298.15 K, machine-learned potential, ±0.6 kcal/mol)

**CC(=O)C(CO)NC(=O)c1ccccc1**

bond	radicals formed	enthalpy of homolysis (kcal/mol)
C-C	CC(=O)[CH]NC(=O)c1ccccc1 + [CH2]O	70.3
C-C	C[C]=O + O=C(N[CH]CO)c1ccccc1	78.7
C-H	CC(=O)[C](CO)NC(=O)c1ccccc1 + [H]	81.3
C-C	[CH3] + O=[C]C(CO)NC(=O)c1ccccc1	88.1
C-N	CC(=O)[CH]CO + [NH]C(=O)c1ccccc1	90.2
C-H	CC(=O)C([CH]O)NC(=O)c1ccccc1 + [H]	92.8
C-H	[CH2]C(=O)C(CO)NC(=O)c1ccccc1 + [H]	95.9
C-O	[CH2]C(NC(=O)c1ccccc1)C(C)=O + [OH]	97.2
C-N	CC(=O)C([NH])CO + O=[C]c1ccccc1	98.4
C-C	CC(=O)C(CO)N[C]=O + [c]1ccccc1	102.6
O-H	CC(=O)C(C[O])NC(=O)c1ccccc1 + [H]	106.8
N-H	CC(=O)C(CO)[N]C(=O)c1ccccc1 + [H]	108.6
C-H	CC(=O)C(CO)NC(=O)c1[c]cccc1 + [H]	111.3
C-H	CC(=O)C(CO)NC(=O)c1cc[c]cc1 + [H]	113.1
C-H	CC(=O)C(CO)NC(=O)c1c[c]ccc1 + [H]	113.2

**CC(=O)C(F)NC(=O)c1ccccc1**

bond	radicals formed	enthalpy of homolysis (kcal/mol)
C-C	C[C]=O + O=C(N[CH]F)c1ccccc1	82.0
C-H	CC(=O)[C](F)NC(=O)c1ccccc1 + [H]	88.4
C-C	[CH3] + O=[C]C(F)NC(=O)c1ccccc1	89.6
C-N	CC(=O)[CH]F + [NH]C(=O)c1ccccc1	90.4
C-F	CC(=O)[CH]NC(=O)c1ccccc1 + [F]	94.9
C-N	CC(=O)C([NH])F + O=[C]c1ccccc1	95.9
C-H	[CH2]C(=O)C(F)NC(=O)c1ccccc1 + [H]	96.0
C-C	CC(=O)C(F)N[C]=O + [c]1ccccc1	102.9
N-H	CC(=O)C(F)[N]C(=O)c1ccccc1 + [H]	108.4
C-H	CC(=O)C(F)NC(=O)c1[c]cccc1 + [H]	111.2
C-H	CC(=O)C(F)NC(=O)c1cc[c]cc1 + [H]	112.9
C-H	CC(=O)C(F)NC(=O)c1c[c]ccc1 + [H]	113.0